Conformers (computed, isolated molecules, atoms numbered as in the SMILES, hydrogens last, ±0.1 kcal/mol)

O=C(O)[C@@H]1CCC[C@H](Sc2nnns2)C1

conformer,shape,energy above the lowest (kcal/mol)
1,O1-C2-O3-H16 -1°; O1-C2-C4-C5 108°; C7-C8-S9-C10 75°; C8-S9-C10-N11 5°; C2 on C4 equatorial; S9 on C8 equatorial,0.00
2,O1-C2-O3-H16 0°; O1-C2-C4-C5 102°; C7-C8-S9-C10 162°; C8-S9-C10-N11 -6°; C2 on C4 equatorial; S9 on C8 equatorial,0.08
3,O1-C2-O3-H16 1°; O1-C2-C4-C5 16°; C7-C8-S9-C10 75°; C8-S9-C10-N11 5°; C2 on C4 equatorial; S9 on C8 equatorial,0.33
4,O1-C2-O3-H16 0°; O1-C2-C4-C5 -96°; C7-C8-S9-C10 163°; C8-S9-C10-N11 -4°; C2 on C4 equatorial; S9 on C8 equatorial,0.96
5,O1-C2-O3-H16 1°; O1-C2-C4-C5 10°; C7-C8-S9-C10 -65°; C8-S9-C10-N11 0°; C2 on C4 equatorial; S9 on C8 equatorial,1.64

C[C@@H](O[C@@H]1CCc2nc([Si](C)(C)C)oc2C1)C(F)F

conformer,shape,energy above the lowest (kcal/mol)
1,C1-C2-O3-C4 -139°; C2-O3-C4-C5 -161°; N8-C9-Si10-C11 34°; C1-C2-C17-F18 60°,0.00
2,C1-C2-O3-C4 -98°; C2-O3-C4-C5 -82°; N8-C9-Si10-C11 113°; C1-C2-C17-F18 53°,0.43
3,C1-C2-O3-C4 -61°; C2-O3-C4-C5 -60°; N8-C9-Si10-C11 86°; C1-C2-C17-F18 -50°,1.10
4,C1-C2-O3-C4 -149°; C2-O3-C4-C5 -160°; N8-C9-Si10-C11 -9°; C1-C2-C17-F18 69°,1.27
5,C1-C2-O3-C4 -148°; C2-O3-C4-C5 -158°; N8-C9-Si10-C11 -36°; C1-C2-C17-F18 -50°,1.30